## Enthalpies of homolysis of CC#CCC=CC(N)=O (computed, gas phase, 298.15 K, some bonds left out, from a machine-learned potential, ±0.02 eV)

bond: radicals formed | enthalpy of homolysis (eV)
- C-C: [CH3] + [C]#CCC=CC(N)=O | 5.448
- C-C: [C]#CC + [CH2]C=CC(N)=O | 4.689
- C-C: [CH2]C#CC + [CH]=CC(N)=O | 3.914
- C-C: [CH]=CCC#CC + N[C]=O | 4.381
- C-N: CC#CCC=C[C]=O + [NH2] | 4.251
- C-H: [CH2]C#CCC=CC(N)=O + [H] | 3.950
- C-H: CC#CC[C]=CC(N)=O + [H] | 4.762
- C-H: CC#CCC=[C]C(N)=O + [H] | 4.833
- N-H: CC#CCC=CC([NH])=O + [H] | 4.844